**Calculated bonds broken and formed (gas phase, 298.15 K, bond dissociation enthalpies in kcal/mol, machine-learned potential, ±0.6 kcal/mol)**

CCc1ccnc(S(C)(=O)=O)n1 + hydrogen peroxide, OO -> ethanol, CCO + CS(=O)(=O)c1nccc(O)n1
Broken: C-C in CCc1ccnc(S(C)(=O)=O)n1 101.5, O-O in hydrogen peroxide, OO 50.1
Formed: C-O in ethanol, CCO 93.9, C-O in CS(=O)(=O)c1nccc(O)n1 118.0
ΔH = 151.6 - 211.9 = -60.3 kcal/mol

COCCC(Cl)c1ccc(N)cc1 + water, O -> COCCC(O)c1ccc(N)cc1 + hydrogen chloride, Cl
Broken: C-Cl in COCCC(Cl)c1ccc(N)cc1 74.0, O-H in water, O 118.6
Formed: C-O in COCCC(O)c1ccc(N)cc1 85.1, Cl-H in hydrogen chloride, Cl 103.0
ΔH = 192.6 - 188.1 = 4.5 kcal/mol